## Electron affinities of radicals, computed (gas phase, 298.15 K, ±1.8 kJ/mol)

radical: anion, electron affinity (kJ/mol)
[NH]C1CCNCC1: [NH-]C1CCNCC1, 86.9
NC1CC[N]CC1: NC1CC[N-]CC1, 87.1